Distorted molecules, calculated positions (nm) and forces (kJ/mol/nm, ±9). Atoms in the order of the SMILES, hydrogens last

## C[Si](C)(C)/C=C/C=C\C=C/CC#N

Energy above the relaxed shape: 854.6 kJ/mol

| atom | x (nm) | y (nm) | z (nm) | Fx (kJ/mol/nm) | Fy (kJ/mol/nm) | Fz (kJ/mol/nm) |
| --- | --- | --- | --- | --- | --- | --- |
| C1 | -0.3767 | -0.0233 | -0.0446 | 5308 | -2785 | -6297 |
| Si2 | -0.1889 | -0.0854 | -0.0465 | -2900 | 1076 | 2747 |
| C3 | -0.1783 | -0.2617 | 0.0230 | 2096 | 7234 | -15389 |
| C4 | -0.1300 | -0.0576 | -0.2120 | -1617 | 2859 | -2202 |
| C5 | -0.1077 | 0.0328 | 0.0745 | 2459 | 2940 | 1909 |
| C6 | 0.0193 | 0.1045 | 0.0558 | -6976 | -3330 | 3788 |
| C7 | 0.0786 | 0.1800 | 0.1565 | -2219 | 3810 | 1514 |
| C8 | 0.1932 | 0.2478 | 0.1433 | 165 | -1347 | -631 |
| C9 | 0.2822 | 0.2192 | 0.0324 | 1415 | -4185 | -357 |
| C10 | 0.3262 | 0.0852 | -0.0070 | -361 | 6114 | 1928 |
| C11 | 0.3012 | -0.0291 | 0.0778 | -4269 | 543 | 774 |
| C12 | 0.2462 | -0.1290 | -0.0070 | -7629 | -7624 | -9884 |
| N13 | 0.1822 | -0.2052 | -0.1040 | 5545 | 6291 | 8288 |
| H14 | -0.4220 | -0.0976 | -0.1130 | 106 | 220 | -322 |
| H15 | -0.4258 | -0.0438 | 0.0313 | -3959 | -1449 | 7485 |
| H16 | -0.4036 | 0.0666 | -0.0819 | -299 | 2969 | -1103 |
| H17 | -0.2148 | -0.2843 | 0.0947 | -7698 | -4545 | 15168 |
| H18 | -0.0849 | -0.2757 | 0.0139 | 6835 | -1406 | 64 |
| H19 | -0.2161 | -0.3098 | -0.0628 | -898 | -1158 | -770 |
| H20 | -0.1536 | 0.0582 | -0.2326 | 893 | -2096 | 677 |
| H21 | -0.0291 | -0.0776 | -0.2250 | 2048 | -78 | -239 |
| H22 | -0.1800 | -0.0976 | -0.3006 | -244 | -578 | 480 |
| H23 | -0.1619 | 0.0633 | 0.1794 | 1240 | -1122 | -2375 |
| H24 | 0.0529 | 0.0944 | -0.0351 | 2519 | -482 | -4385 |
| H25 | 0.0084 | 0.2477 | 0.2252 | 1014 | -2460 | -748 |
| H26 | 0.2031 | 0.3132 | 0.2252 | 1184 | 1260 | 196 |
| H27 | 0.3177 | 0.2988 | -0.0266 | 524 | 834 | -538 |
| H28 | 0.4109 | 0.0864 | -0.0723 | 0 | -359 | -706 |
| H29 | 0.3801 | -0.0874 | 0.0988 | 3709 | -905 | 2162 |
| H30 | 0.2203 | -0.0116 | 0.1619 | 2009 | -238 | -1230 |

## NC[C@@H](O)C(=O)CCC(=O)O

Energy above the relaxed shape: 1121.8 kJ/mol

| atom | x (nm) | y (nm) | z (nm) | Fx (kJ/mol/nm) | Fy (kJ/mol/nm) | Fz (kJ/mol/nm) |
| --- | --- | --- | --- | --- | --- | --- |
| N1 | -0.0280 | 0.2240 | 0.0129 | -3618 | -7773 | 1102 |
| C2 | 0.0121 | 0.1713 | 0.1362 | 1845 | 1031 | 3169 |
| C3 | -0.0575 | 0.0384 | 0.1857 | 1520 | 2249 | -8779 |
| O4 | -0.1858 | 0.0626 | 0.1696 | -4849 | 2330 | -3147 |
| C5 | 0.0122 | -0.0760 | 0.0759 | 6133 | 10591 | 20438 |
| O6 | 0.1131 | -0.1043 | 0.1144 | 10131 | -3721 | 1940 |
| C7 | -0.0625 | -0.0997 | -0.0051 | -20653 | -9515 | -23725 |
| C8 | 0.0104 | -0.2019 | -0.1260 | -11009 | 13491 | -5393 |
| C9 | 0.0895 | -0.0933 | -0.1843 | 7180 | -1257 | -998 |
| O10 | 0.1230 | 0.0248 | -0.1692 | -2918 | -2341 | -365 |
| O11 | 0.1984 | -0.1761 | -0.2464 | -599 | 4666 | -2911 |
| H12 | -0.0163 | 0.3096 | -0.0023 | 1031 | 8550 | -920 |
| H13 | 0.0178 | 0.1738 | -0.0556 | 839 | -1020 | -1913 |
| H14 | 0.1201 | 0.1628 | 0.1303 | 417 | -579 | 633 |
| H15 | -0.0062 | 0.2465 | 0.2204 | 10 | -740 | -1102 |
| H16 | -0.0360 | 0.0371 | 0.2785 | 1898 | -1410 | 6335 |
| H17 | -0.1987 | 0.1334 | 0.0841 | 789 | -2425 | 3038 |
| H18 | -0.1323 | -0.0255 | -0.0719 | 2105 | -924 | 2069 |
| H19 | -0.1551 | -0.1747 | 0.0107 | 1903 | 1713 | 988 |
| H20 | -0.0772 | -0.2385 | -0.1963 | 1753 | 951 | 1179 |
| H21 | 0.0456 | -0.2712 | -0.0877 | 6824 | -10801 | 5831 |
| H22 | 0.2365 | -0.0982 | -0.3141 | -733 | -3067 | 2531 |

## c1cc([C@@H]2CO2)cc([C@@H]2CO2)c1

Energy above the relaxed shape: 41.4 kJ/mol

| atom | x (nm) | y (nm) | z (nm) | Fx (kJ/mol/nm) | Fy (kJ/mol/nm) | Fz (kJ/mol/nm) |
| --- | --- | --- | --- | --- | --- | --- |
| C1 | -0.1410 | 0.1433 | -0.1425 | 136 | 442 | -812 |
| C2 | -0.0078 | 0.1196 | -0.1776 | 490 | 990 | -1426 |
| C3 | 0.0726 | 0.0428 | -0.0975 | -478 | -831 | 381 |
| C4 | 0.2129 | 0.0116 | -0.1362 | -999 | -402 | 750 |
| C5 | 0.2647 | -0.1260 | -0.1337 | 1052 | 1698 | -378 |
| O6 | 0.2991 | -0.0267 | -0.0328 | 197 | -928 | 395 |
| C7 | 0.0126 | -0.0166 | 0.0157 | 3757 | -1012 | 583 |
| C8 | -0.1144 | 0.0049 | 0.0516 | -2311 | 823 | -43 |
| C9 | -0.1767 | -0.0493 | 0.1731 | 2768 | -982 | 1634 |
| C10 | -0.0997 | -0.0450 | 0.3041 | -1762 | -942 | -1227 |
| O11 | -0.1111 | -0.1694 | 0.2281 | -129 | 1438 | 196 |
| C12 | -0.1938 | 0.0878 | -0.0293 | -138 | -353 | 115 |
| H13 | -0.2020 | 0.2054 | -0.2074 | 35 | -90 | 127 |
| H14 | 0.0365 | 0.1638 | -0.2713 | -639 | -400 | 1030 |
| H15 | 0.2580 | 0.0799 | -0.2011 | 437 | 918 | -1132 |
| H16 | 0.3479 | -0.1465 | -0.2003 | -215 | -291 | 139 |
| H17 | 0.1992 | -0.2027 | -0.1044 | -546 | -878 | 457 |
| H18 | 0.0810 | -0.0773 | 0.0821 | -936 | 560 | -776 |
| H19 | -0.2815 | -0.0552 | 0.1786 | -1102 | 94 | -26 |
| H20 | -0.1617 | -0.0455 | 0.3931 | 253 | 35 | 82 |
| H21 | -0.0033 | 0.0016 | 0.3103 | 295 | 8 | -204 |
| H22 | -0.2978 | 0.1026 | -0.0058 | -166 | 105 | 137 |

## O=C=C(CCF)c1ccco1

Energy above the relaxed shape: 31.1 kJ/mol

| atom | x (nm) | y (nm) | z (nm) | Fx (kJ/mol/nm) | Fy (kJ/mol/nm) | Fz (kJ/mol/nm) |
| --- | --- | --- | --- | --- | --- | --- |
| O1 | 0.1741 | -0.2957 | -0.0403 | 24 | -33 | 13 |
| C2 | 0.1082 | -0.2003 | -0.0418 | -13 | 34 | -36 |
| C3 | 0.0325 | -0.0918 | -0.0470 | 66 | -93 | 57 |
| C4 | 0.0000 | -0.0298 | -0.1807 | 6 | 9 | 10 |
| C5 | 0.0812 | 0.0961 | -0.2041 | -21 | -11 | 28 |
| F6 | 0.0396 | 0.1557 | -0.3222 | -5 | 12 | -18 |
| C7 | -0.0186 | -0.0336 | 0.0755 | -1117 | 1407 | -420 |
| C8 | -0.1072 | 0.0750 | 0.0933 | 3450 | -4538 | 4804 |
| C9 | -0.1170 | 0.0780 | 0.2418 | -313 | 458 | -1219 |
| C10 | -0.0400 | -0.0205 | 0.2931 | -173 | 242 | -291 |
| O11 | 0.0215 | -0.0900 | 0.1927 | -237 | 307 | -405 |
| H12 | -0.1063 | -0.0052 | -0.1837 | -2 | 4 | 1 |
| H13 | 0.0191 | -0.1003 | -0.2614 | -4 | -10 | -5 |
| H14 | 0.1871 | 0.0728 | -0.2137 | 23 | -6 | -3 |
| H15 | 0.0674 | 0.1679 | -0.1235 | 0 | 5 | -1 |
| H16 | -0.1508 | 0.1324 | 0.0255 | -1668 | 2200 | -2612 |
| H17 | -0.1764 | 0.1479 | 0.2979 | 16 | -25 | 103 |
| H18 | -0.0182 | -0.0537 | 0.3928 | -28 | 36 | -7 |